Acidities (calculated, isolated molecules, 298.15 K, ±0.02 eV):

**CSC1CCCC(C#N)C1**

ion formed,atom,deprotonation enthalpy (eV)
CSC1CCC[C-](C#N)C1,C,16.029

**C=Cc1cc(S(C)=O)on1**

ion formed,atom,deprotonation enthalpy (eV)
C=Cc1cc(S([CH2-])=O)on1,C,15.732

**COc1ccc2cccc(CN)c2c1**

ion formed,atom,deprotonation enthalpy (eV)
COc1ccc2cccc(C[NH-])c2c1,N,16.736

**CS(=O)(=O)CNS(=O)(=O)c1cccc(C=O)c1**

ion formed,atom,deprotonation enthalpy (eV)
CS(=O)(=O)C[N-]S(=O)(=O)c1cccc(C=O)c1,N,13.960
CS(=O)(=O)[CH-]NS(=O)(=O)c1cccc(C=O)c1,C,15.028
[CH2-]S(=O)(=O)CNS(=O)(=O)c1cccc(C=O)c1,C,15.130

**O=C(O)Nc1ccncc1**

ion formed,atom,deprotonation enthalpy (eV)
O=C([O-])Nc1ccncc1,O,14.329
O=C(O)[N-]c1ccncc1,N,14.654

**CC(=O)CC1OCOO1**

ion formed,atom,deprotonation enthalpy (eV)
CC(=O)[CH-]C1OCOO1,C,15.339
[CH2-]C(=O)CC1OCOO1,C,15.637